Reaction thermochemistry, computed (gas phase, 298.15 K, ±0.7 kcal/mol)

reaction	type	reaction enthalpy (kcal/mol)
CC(C)C1CCN(C(C)(C)CCl)C1 + Cl = CC(C)C1CCN(C(C)(C)C)C1 + ClCl	reverse of the chlorination of a saturated carbon	28.3
CC1CCN(C(C)(C)C)C1 + CCC = CC(C)C1CCN(C(C)(C)C)C1 + C	reverse of the exchange of groups with methane	-4.5
CC(C)C1CCN(C=O)C1Cl + Cl = CC(C)C1CCN(C=O)C1 + ClCl	reverse of the chlorination of a saturated carbon	33.2
CC(C)C1CN(C=O)CC1Cl + Cl = CC(C)C1CCN(C=O)C1 + ClCl	reverse of the chlorination of a saturated carbon	30.2
CC1CCN(CN)C1 + CCC = CC(C)C1CCN(CN)C1 + C	reverse of the exchange of groups with methane	-4.5
CC(C)C1CCN(CN)C1Cl + Cl = CC(C)C1CCN(CN)C1 + ClCl	reverse of the chlorination of a saturated carbon	37.6
CC1CCN(Cl)C1 + CCC = CC(C)C1CCN(Cl)C1 + C	reverse of the exchange of groups with methane	-4.7
CC(C)(Cl)C1CCN(Cl)C1 + Cl = CC(C)C1CCN(Cl)C1 + ClCl	reverse of the chlorination of a saturated carbon	33.5